# Computed heats of reaction (isolated molecules, 298.15 K, ±0.4 to 0.9 kcal/mol)

| reaction | type | heat of reaction (kcal/mol) | ΔG (kcal/mol) | log10 K |
| --- | --- | --- | --- | --- |
| BrCCc1ccco1 + O[N+](=O)[O-] → O=[N+]([O-])c1ccoc1CCBr + O | nitration of the aromatic ring with nitric acid | -28.4 | -26.1 | 19.1 |
| BrCCc1ccco1 + ClCl → ClC(CBr)c1ccco1 + Cl | chlorination of a saturated carbon | -28.1 | -27.1 | 19.9 |
| BrCCc1ccco1 + C → CBr + CCc1ccco1 | exchange of groups with methane | 4.0 | 2.9 | -2.1 |
| BrCCc1ccco1 → C=Cc1ccco1 + Br | loss of hydrogen bromide | 13.8 | 3.8 | -2.8 |
| CC(=O)NC1CCCC1C + O → CC(=O)O + CC1CCCC1N | hydrolysis of the C(=O)-N bond | 5.9 | 4.8 | -3.5 |
| CC(=O)NC1CCCC1C + ClCl → CC(=O)NC1CC(Cl)CC1C + Cl | chlorination of a saturated carbon | -31.9 | -30.4 | 22.3 |
| CC(=O)NC1CCCC1C + C → CC + CC1CCCC1NC=O | exchange of groups with methane | 8.7 | 8.5 | -6.2 |
| CC(=O)NC1CCCC1C + ClCl → CC(=O)NC1CCCC1(C)Cl + Cl | chlorination of a saturated carbon | -35.5 | -34.1 | 25.0 |
| CN(C)Cc1nnsn1 + ClCl → CN(CCl)Cc1nnsn1 + Cl | chlorination of a saturated carbon | -33.5 | -32.8 | 24.1 |
| CN(C)Cc1nnsn1 + ClCl → CN(C)C(Cl)c1nnsn1 + Cl | chlorination of a saturated carbon | -31.1 | -30.6 | 22.5 |
| CCC(C)(C)c1cccs1 + ClCl → CCC(C)(C)c1ccc(Cl)s1 + Cl | chlorination of the aromatic ring | -25.7 | -25.4 | 18.6 |
| CCC(C)(C)c1cccs1 + O[N+](=O)[O-] → CCC(C)(C)c1ccc([N+](=O)[O-])s1 + O | nitration of the aromatic ring with nitric acid | -27.5 | -26.1 | 19.1 |
| CCC(C)(C)c1cccs1 + ClCl → CC(C)(CCCl)c1cccs1 + Cl | chlorination of a saturated carbon | -28.5 | -28.1 | 20.6 |
| CCC(C)(C)c1cccs1 + C → CC + CC(C)(C)c1cccs1 | exchange of groups with methane | 2.7 | 1.7 | -1.2 |
| N#CC1CC([N+](=O)[O-])CO1 + 3 [H][H] → N#CC1CC(N)CO1 + 2 O | reduction of the nitro group with hydrogen | -105.7 | -102.3 | 75.0 |
| N#CC1CC([N+](=O)[O-])CO1 + ClCl → N#CC1(Cl)CC([N+](=O)[O-])CO1 + Cl | chlorination of a saturated carbon | -27.0 | -26.3 | 19.3 |
| N#CC1CC([N+](=O)[O-])CO1 + O → NC(=O)C1CC([N+](=O)[O-])CO1 | addition of water to the C≡N bond | -23.4 | -12.1 | 8.8 |
| N#CC1CC([N+](=O)[O-])CO1 + ClCl → N#CC1OCC([N+](=O)[O-])C1Cl + Cl | chlorination of a saturated carbon | -24.3 | -23.7 | 17.4 |
| CC#CCOO → CC#CC=O + O | loss of water from the hydroperoxide | -57.5 | -68.4 | 50.1 |
| CC#CCOO + ClCl → OOCC#CCCl + Cl | chlorination of a saturated carbon | -23.6 | -22.8 | 16.7 |
| CC#CCOO + CSC → CC#CCO + CS(C)=O | oxidation of dimethyl sulfide by the hydroperoxide | -44.8 | -44.5 | 32.6 |
| CC#CCOO + [H][H] → CC=CCOO | hydrogenation of the C#C bond to C=C | -40.4 | -30.9 | 22.6 |
| CC(=O)Nc1cc(NC(C)=O)on1 + ClCl → CC(=O)Nc1cc(NC(=O)CCl)on1 + Cl | chlorination of a saturated carbon | -26.1 | -24.8 | 18.2 |
| CC(=O)Nc1cc(NC(C)=O)on1 + ClCl → CC(=O)Nc1cc(NC(=O)CCl)no1 + Cl | chlorination of a saturated carbon | -26.2 | -24.9 | 18.3 |
| CC(=O)Nc1cc(NC(C)=O)on1 + O → CC(=O)Nc1cc(N)no1 + CC(=O)O | hydrolysis of the C(=O)-N bond | 0.4 | -0.8 | 0.6 |
| CC(=O)Nc1cc(NC(C)=O)on1 + ClCl → CC(=O)Nc1noc(NC(C)=O)c1Cl + Cl | chlorination of the aromatic ring | -20.7 | -19.0 | 13.9 |
| OCCNC(=S)Nc1ccccc1 + ClCl → OCCNC(=S)Nc1ccc(Cl)cc1 + Cl | chlorination of the aromatic ring | -28.7 | -28.0 | 20.5 |
| OCCNC(=S)Nc1ccccc1 + C → CCNC(=S)Nc1ccccc1 + CO | exchange of groups with methane | 6.9 | 4.8 | -3.5 |
| OCCNC(=S)Nc1ccccc1 → O=CCNC(=S)Nc1ccccc1 + [H][H] | loss of hydrogen from the alcohol | 17.4 | 8.8 | -6.5 |
| OCCNC(=S)Nc1ccccc1 → C=CNC(=S)Nc1ccccc1 + O | loss of water | 7.2 | -4.0 | 2.9 |
| C=CCOC(=O)C(N)OC + ClCl → C=CC(Cl)OC(=O)C(N)OC + Cl | chlorination of a saturated carbon | -29.5 | -28.8 | 21.1 |
| C=CCOC(=O)C(N)OC + O → COC(N)C(=O)OCCCO | addition of water to the C=C bond | -11.6 | 0.7 | -0.5 |
| C=CCOC(=O)C(N)OC + C → C=CCOC(C)=O + COCN | exchange of groups with methane | 1.5 | -1.5 | 1.1 |
| C=CCOC(=O)C(N)OC + Br → COC(N)C(=O)OCCCBr | addition of hydrogen bromide to the C=C bond | -18.9 | -7.5 | 5.5 |
| C=Cc1ccc(C(F)(F)F)cn1 + ClCl → C=Cc1ccc(C(F)(F)F)c(Cl)n1 + Cl | chlorination of the aromatic ring | -28.2 | -27.3 | 20.0 |
| C=Cc1ccc(C(F)(F)F)cn1 + ClCl → C=Cc1cc(Cl)c(C(F)(F)F)cn1 + Cl | chlorination of the aromatic ring | -26.4 | -25.7 | 18.8 |
| C=Cc1ccc(C(F)(F)F)cn1 + Br → CC(Br)c1ccc(C(F)(F)F)cn1 | addition of hydrogen bromide to the C=C bond | -15.5 | -4.6 | 3.4 |
| C=Cc1ccc(C(F)(F)F)cn1 + C=CC=C → FC(F)(F)c1ccc(C2CC=CCC2)nc1 | Diels-Alder reaction with 1,3-butadiene | -38.1 | -23.3 | 17.1 |
| C=CC(=C)c1ccc(OC)cc1 + ClCl → C=CC(=C)c1ccc(OC)c(Cl)c1 + Cl | chlorination of the aromatic ring | -27.7 | -27.1 | 19.8 |
| C=CC(=C)c1ccc(OC)cc1 + C=CC=C → C=CC1(c2ccc(OC)cc2)CC=CCC1 | Diels-Alder reaction with 1,3-butadiene | -34.4 | -18.8 | 13.8 |
| C=CC(=C)c1ccc(OC)cc1 + Br → C=CC(C)(Br)c1ccc(OC)cc1 | addition of hydrogen bromide to the C=C bond | -13.4 | -2.0 | 1.5 |
| C=CC(=C)c1ccc(OC)cc1 + BrBr → C=C(c1ccc(OC)cc1)C(Br)CBr | addition of bromine to the C=C bond | -26.6 | -14.7 | 10.8 |
| COc1ccc(-c2ccccc2)nn1 + ClCl → COc1ccc(-c2ccccc2Cl)nn1 + Cl | chlorination of the aromatic ring | -27.6 | -26.9 | 19.7 |
| COc1ccc(-c2ccccc2)nn1 + ClCl → ClCOc1ccc(-c2ccccc2)nn1 + Cl | chlorination of a saturated carbon | -28.7 | -27.9 | 20.5 |
| COc1ccc(-c2ccccc2)nn1 + O[N+](=O)[O-] → COc1ccc(-c2ccccc2[N+](=O)[O-])nn1 + O | nitration of the aromatic ring with nitric acid | -25.3 | -23.7 | 17.4 |
| COc1ccc(-c2ccccc2)nn1 + ClCl → COc1nnc(-c2ccccc2)cc1Cl + Cl | chlorination of the aromatic ring | -27.2 | -26.6 | 19.5 |